# Conformers of C[Si](C)(C)[C@@](O)(C#N)CCCO, calculated (isolated molecules, atoms numbered as in the SMILES, hydrogens last, ±0.4 kJ/mol)

conformer: shape | energy above the lowest (kJ/mol)
1: C1-Si2-C5-O6 176°; Si2-C5-O6-H22 171°; Si2-C5-C9-C10 162°; C5-C9-C10-C11 55°; C9-C10-C11-O12 -77°; hydrogen bond O6-H···O12 1.91 Å | 0.0
2: C1-Si2-C5-O6 66°; Si2-C5-O6-H22 -150°; Si2-C5-C9-C10 -162°; C5-C9-C10-C11 -47°; C9-C10-C11-O12 -48°; hydrogen bond O6-H···O12 1.87 Å | 9.7
3: C1-Si2-C5-O6 -56°; Si2-C5-O6-H22 60°; Si2-C5-C9-C10 180°; C5-C9-C10-C11 176°; C9-C10-C11-O12 -61° | 17.1
4: C1-Si2-C5-O6 66°; Si2-C5-O6-H22 59°; Si2-C5-C9-C10 -170°; C5-C9-C10-C11 -76°; C9-C10-C11-O12 78°; hydrogen bond O12-H···O6 1.88 Å | 17.5
5: C1-Si2-C5-O6 49°; Si2-C5-O6-H22 -75°; Si2-C5-C9-C10 59°; C5-C9-C10-C11 74°; C9-C10-C11-O12 -76°; hydrogen bond O6-H···O12 1.80 Å | 18.1